Conformers (calculated, isolated molecules, atoms numbered as in the SMILES, hydrogens last, from a machine-learned potential, ±0.1 kcal/mol)

CS(=O)(=O)OCCBr:

| conformer | shape | ΔE (kcal/mol) |
| --- | --- | --- |
| 1 | C1-S2-O5-C6 166°; S2-O5-C6-C7 82°; O5-C6-C7-Br8 174° | 0.00 |
| 2 | C1-S2-O5-C6 170°; S2-O5-C6-C7 -93°; O5-C6-C7-Br8 -63° | 0.28 |
| 3 | C1-S2-O5-C6 -179°; S2-O5-C6-C7 180°; O5-C6-C7-Br8 -180° | 0.46 |
| 4 | C1-S2-O5-C6 -175°; S2-O5-C6-C7 -176°; O5-C6-C7-Br8 -66° | 0.51 |
| 5 | C1-S2-O5-C6 -84°; S2-O5-C6-C7 -166°; O5-C6-C7-Br8 -178° | 0.62 |

CS(=O)(=O)OCCC1CCC1:

| conformer | shape | ΔE (kcal/mol) |
| --- | --- | --- |
| 1 | C1-S2-O5-C6 -177°; S2-O5-C6-C7 -172°; O5-C6-C7-C8 65°; C6-C7-C8-C9 63° | 0.00 |
| 2 | C1-S2-O5-C6 -178°; S2-O5-C6-C7 -169°; O5-C6-C7-C8 66°; C6-C7-C8-C9 -179° | 0.26 |
| 3 | C1-S2-O5-C6 179°; S2-O5-C6-C7 -179°; O5-C6-C7-C8 -179°; C6-C7-C8-C9 68° | 0.37 |
| 4 | C1-S2-O5-C6 -151°; S2-O5-C6-C7 -73°; O5-C6-C7-C8 -176°; C6-C7-C8-C9 67° | 0.76 |

CS(=O)(=O)OCCCC#N:

| conformer | shape | ΔE (kcal/mol) |
| --- | --- | --- |
| 1 | C1-S2-O5-C6 -155°; S2-O5-C6-C7 -67°; O5-C6-C7-C8 -53°; C6-C7-C8-C9 -57° | 0.00 |
| 2 | C1-S2-O5-C6 84°; S2-O5-C6-C7 -168°; O5-C6-C7-C8 55°; C6-C7-C8-C9 51° | 0.07 |
| 3 | C1-S2-O5-C6 -166°; S2-O5-C6-C7 123°; O5-C6-C7-C8 -62°; C6-C7-C8-C9 77° | 0.51 |
| 4 | C1-S2-O5-C6 81°; S2-O5-C6-C7 115°; O5-C6-C7-C8 -74°; C6-C7-C8-C9 -67° | 1.71 |
| 5 | C1-S2-O5-C6 -173°; S2-O5-C6-C7 -171°; O5-C6-C7-C8 64°; C6-C7-C8-C9 179° | 1.71 |

CS(=O)(=O)OCCCN:

| conformer | shape | ΔE (kcal/mol) |
| --- | --- | --- |
| 1 | C1-S2-O5-C6 -178°; S2-O5-C6-C7 133°; O5-C6-C7-C8 -64°; C6-C7-C8-N9 -58°; C7-C8-N9-H19 -157°; hydrogen bond N9-H···O3 2.27 Å | 0.00 |
| 2 | C1-S2-O5-C6 82°; S2-O5-C6-C7 -154°; O5-C6-C7-C8 63°; C6-C7-C8-N9 58°; C7-C8-N9-H19 -176° | 0.02 |
| 3 | C1-S2-O5-C6 174°; S2-O5-C6-C7 -139°; O5-C6-C7-C8 60°; C6-C7-C8-N9 57°; C7-C8-N9-H19 52° | 0.79 |
| 4 | C1-S2-O5-C6 -83°; S2-O5-C6-C7 -124°; O5-C6-C7-C8 65°; C6-C7-C8-N9 61°; C7-C8-N9-H19 51°; hydrogen bond N9-H···O4 2.29 Å | 0.91 |
| 5 | C1-S2-O5-C6 -175°; S2-O5-C6-C7 -173°; O5-C6-C7-C8 66°; C6-C7-C8-N9 -180°; C7-C8-N9-H19 -66° | 1.83 |

CS(=O)(=O)OCCOC(F)(F)F:

| conformer | shape | ΔE (kcal/mol) |
| --- | --- | --- |
| 1 | C1-S2-O5-C6 -175°; S2-O5-C6-C7 95°; O5-C6-C7-O8 66°; C6-C7-O8-C9 -176°; C7-O8-C9-F10 61° | 0.00 |
| 2 | C1-S2-O5-C6 173°; S2-O5-C6-C7 172°; O5-C6-C7-O8 68°; C6-C7-O8-C9 -176°; C7-O8-C9-F10 -179° | 0.19 |
| 3 | C1-S2-O5-C6 -164°; S2-O5-C6-C7 -79°; O5-C6-C7-O8 -169°; C6-C7-O8-C9 -178°; C7-O8-C9-F10 61° | 0.88 |
| 4 | C1-S2-O5-C6 -179°; S2-O5-C6-C7 180°; O5-C6-C7-O8 180°; C6-C7-O8-C9 179°; C7-O8-C9-F10 180° | 1.13 |
| 5 | C1-S2-O5-C6 163°; S2-O5-C6-C7 81°; O5-C6-C7-O8 177°; C6-C7-O8-C9 -104°; C7-O8-C9-F10 56° | 1.17 |

CS(=O)(=O)OCCS:

| conformer | shape | ΔE (kcal/mol) |
| --- | --- | --- |
| 1 | C1-S2-O5-C6 -155°; S2-O5-C6-C7 -66°; O5-C6-C7-S8 -58°; C6-C7-S8-H16 74° | 0.00 |
| 2 | C1-S2-O5-C6 179°; S2-O5-C6-C7 94°; O5-C6-C7-S8 174°; C6-C7-S8-H16 71° | 0.71 |
| 3 | C1-S2-O5-C6 -177°; S2-O5-C6-C7 -175°; O5-C6-C7-S8 -66°; C6-C7-S8-H16 60° | 0.92 |
| 4 | C1-S2-O5-C6 179°; S2-O5-C6-C7 174°; O5-C6-C7-S8 178°; C6-C7-S8-H16 67° | 1.01 |
| 5 | C1-S2-O5-C6 -174°; S2-O5-C6-C7 175°; O5-C6-C7-S8 -64°; C6-C7-S8-H16 -69° | 1.74 |